Reaction enthalpies from bond strengths, computed (isolated molecules, 298.15 K, bond dissociation enthalpies in kJ/mol, from a machine-learned potential, ±2 kJ/mol)

CCC1CCCC1C(=O)O + O -> O=C(O)C1CCCC1CO + C: ΔH 33 kJ/mol
  broken: C-C in CCC1CCCC1C(=O)O 376, O-H in O 496
  formed: C-O in O=C(O)C1CCCC1CO 401, C-H in C 438

CCC1CCCC1C(C)C + Br -> CC(C)C1CCCC1Br + CC: ΔH 5 kJ/mol
  broken: C-C in CCC1CCCC1C(C)C 356, Br-H in Br 365
  formed: C-Br in CC(C)C1CCCC1Br 293, C-H in CC 423

CCC1CCCC1N + ClCl -> NC1CCCC1Cl + CCCl: ΔH -106 kJ/mol
  broken: C-C in CCC1CCCC1N 360, Cl-Cl in ClCl 242
  formed: C-Cl in NC1CCCC1Cl 354, C-Cl in CCCl 354